Acidities (computed, gas phase, 298.15 K, machine-learned potential, ±3 kJ/mol):

**CC(C)(C)c1cc(Br)cc(CN)c1**

| ion formed | atom | deprotonation enthalpy (kJ/mol) |
| --- | --- | --- |
| CC(C)(C)c1cc(Br)cc(C[NH-])c1 | N | 1607 |

**CC(C)(C)c1cc(C#CC2OCCC2O)no1**

| ion formed | atom | deprotonation enthalpy (kJ/mol) |
| --- | --- | --- |
| CC(C)(C)c1cc(C#CC2OCCC2[O-])no1 | O | 1515 |

**CC(C)(C)c1cc(C(=O)C2CC(O)CCO2)nnn1**

| ion formed | atom | deprotonation enthalpy (kJ/mol) |
| --- | --- | --- |
| CC(C)(C)c1cc(C(=O)[C-]2CC(O)CCO2)nnn1 | C | 1451 |
| CC(C)(C)c1cc(C(=O)C2CC([O-])CCO2)nnn1 | O | 1521 |